Electron affinities of radicals, calculated (gas phase, 298.15 K, machine-learned potential, ±0.6 kcal/mol)

radical                    anion                       electron affinity (kcal/mol)
Cc1nc2[nH]nnc2c(CC[O])c1F  Cc1nc2[nH]nnc2c(CC[O-])c1F  52.8
Cc1nc2c(c(CCO)c1F)N=N[N]2  Cc1nc2[n-]nnc2c(CCO)c1F     97.8